## Computed conformers of NCN1C[C@@H](Cl)CC1=O (gas phase, atoms numbered as in the SMILES, hydrogens last, ±0.4 kJ/mol)

| conformer | shape | ΔE (kJ/mol) |
| --- | --- | --- |
| 1 | H10-N1-C2-N3 -61°; N1-C2-N3-C4 -79° | 0.00 |
| 2 | H10-N1-C2-N3 60°; N1-C2-N3-C4 -81° | 0.47 |
| 3 | H10-N1-C2-N3 -162°; N1-C2-N3-C4 67° | 0.60 |
| 4 | H10-N1-C2-N3 161°; N1-C2-N3-C4 -66° | 1.67 |
| 5 | H10-N1-C2-N3 -74°; N1-C2-N3-C4 -63° | 2.10 |